## Computed conformers (gas phase, atoms numbered as in the SMILES, hydrogens last, ±0.4 kJ/mol)

### N#CC[C@H]1C(=O)N[C@@H]1[C@H]1CO1

conformer: shape | energy above the lowest (kJ/mol)
1: C2-C3-C4-C5 -168°; N7-C8-C9-C10 -25° | 0.0
2: C2-C3-C4-C5 -171°; N7-C8-C9-C10 -143° | 1.2
3: C2-C3-C4-C5 -56°; N7-C8-C9-C10 110° | 3.1
4: C2-C3-C4-C5 -57°; N7-C8-C9-C10 -23° | 3.4
5: C2-C3-C4-C5 -170°; N7-C8-C9-C10 105° | 8.3

### N#CC[C@H]1C(=O)N[C@@H]1[C@@H]1CO1

1: C2-C3-C4-C5 -166°; N7-C8-C9-C10 158° | 0.0
2: C2-C3-C4-C5 -165°; N7-C8-C9-C10 19° | 4.4
3: C2-C3-C4-C5 -59°; N7-C8-C9-C10 16° | 5.3
4: C2-C3-C4-C5 -56°; N7-C8-C9-C10 -72° | 9.9

### CCN[C@H](C(=O)O)c1ccncc1

1: C1-C2-N3-C4 -178°; C2-N3-C4-C5 -80°; N3-C4-C5-O6 157°; C4-C5-O7-H21 5°; N3-C4-C8-C9 -154°; hydrogen bond O7-H···N3 1.96 Å | 0.0
2: C1-C2-N3-C4 68°; C2-N3-C4-C5 169°; N3-C4-C5-O6 -32°; C4-C5-O7-H21 176°; N3-C4-C8-C9 -118° | 4.0

### N[C@H]1CCC[C@@H](Cc2ccccc2)N1

1: H15-N1-C2-C3 -68°; C5-C6-C7-C8 -178°; C6-C7-C8-C9 79°; N1 on C2 equatorial; C7 on C6 equatorial | 0.0
2: H15-N1-C2-C3 63°; C5-C6-C7-C8 -64°; C6-C7-C8-C9 -76°; N1 on C2 equatorial; C7 on C6 equatorial | 4.7
3: H15-N1-C2-C3 -69°; C5-C6-C7-C8 -64°; C6-C7-C8-C9 104°; N1 on C2 equatorial; C7 on C6 equatorial | 5.0
4: H15-N1-C2-C3 176°; C5-C6-C7-C8 -63°; C6-C7-C8-C9 106°; N1 on C2 equatorial; C7 on C6 equatorial | 8.0
5: H15-N1-C2-C3 -55°; C5-C6-C7-C8 -64°; C6-C7-C8-C9 105°; N1 on C2 equatorial; C7 on C6 equatorial | 8.8

### O=c1cc(CCl)[nH]c(=O)[nH]1

conformer: shape; energy above the lowest (kJ/mol)
1: C3-C4-C5-Cl6 -131°; 0.0
2: C3-C4-C5-Cl6 0°; 8.4

### O=S(=O)(c1ccc2nn[nH]c2c1)[C@H]1CCCC[C@H]1Sc1nnon1

conformer: shape | energy above the lowest (kJ/mol)
1: O1-S2-C4-C5 177°; O1-S2-C13-C14 -93°; C17-C18-S19-C20 -172°; C18-S19-C20-N21 -169°; S2 on C13 axial; S19 on C18 equatorial | 0.0
2: O1-S2-C4-C5 169°; O1-S2-C13-C14 -48°; C17-C18-S19-C20 -94°; C18-S19-C20-N21 -164°; S2 on C13 equatorial; S19 on C18 axial | 2.5
3: O1-S2-C4-C5 -34°; O1-S2-C13-C14 62°; C17-C18-S19-C20 -81°; C18-S19-C20-N21 -174°; S2 on C13 equatorial; S19 on C18 axial | 9.1
4: O1-S2-C4-C5 -19°; O1-S2-C13-C14 -54°; C17-C18-S19-C20 -78°; C18-S19-C20-N21 -6°; S2 on C13 equatorial; S19 on C18 axial | 12.2